Enthalpies of isomers (calculated, isolated molecules, 298.15 K)

C9H7F3N6O2S2 (±0.3 kcal/mol)

isomer                                      enthalpy above the lowest of these (kcal/mol)
CSc1nc(C(F)(F)F)c(/C(C)=N/c2nnsn2)n1C(=O)O  2.5
CSc1nc(C(F)(F)F)c(/C(C)=N\c2nnsn2)n1C(=O)O  0.0

C11H12OS (±0.2 kcal/mol)

isomer                      enthalpy above the lowest of these (kcal/mol)
C=C[C@@H](O/C=C/S)c1ccccc1  1.1
C=C[C@@H](O/C=C\S)c1ccccc1  0.0

C14H18 (±0.2 kcal/mol)

isomer                   enthalpy above the lowest of these (kcal/mol)
CCc1cccc(/C=C\C2CCC2)c1  1.6
CCc1cccc(/C=C/C2CCC2)c1  0.0

C19H28ClN2OP (±0.3 kcal/mol)

isomer                                                       enthalpy above the lowest of these (kcal/mol)
CCC[P@@](COC)[C@@H]1CC[C@@H](Cl)[C@@H](Cc2n[nH]c3ccccc23)C1  3.3
CCC[P@@](COC)[C@H]1CC[C@@H](Cl)[C@@H](Cc2n[nH]c3ccccc23)C1   2.9
CCC[P@@](COC)[C@@H]1CC[C@H](Cl)[C@H](Cc2n[nH]c3ccccc23)C1    1.0
CCC[P@@](COC)[C@@H]1CC[C@@H](Cl)[C@H](Cc2n[nH]c3ccccc23)C1   0.0

C12H13N5O2S (±0.9 kcal/mol)

isomer                                        enthalpy above the lowest of these (kcal/mol)
C(=N/c1cnccc1S[C@@H]1CCCCO1)/c1nnno1          28.6
CN[C@@H](Sc1ncnc(C)n1)c1ccc([N+](=O)[O-])cc1  17.4
O=C([C@@H]1CC[C@@H](Sc2cccnc2)CO1)n1cnnn1     0.0

C14H19NO4 (±0.8 kcal/mol)

isomer                                             enthalpy above the lowest of these (kcal/mol)
Cc1ccccc1O[C@@H]1CC[C@@]1(C[C@H](C)O)[N+](=O)[O-]  71.5
COc1cc(C(=O)OCCO)c2c(c1C)CCN2C                     5.9
COC(=O)[C@@H]1CC[C@H](C(=O)c2cc(CN)oc2C)C1         0.0